Computed electron affinities of radicals (isolated molecules, 298.15 K, ±2 kJ/mol):

radical: anion; electron affinity (kJ/mol)
- [CH2]S(=O)(=O)c1cc(C(=O)O)n[nH]1: [CH2-]S(=O)(=O)c1cc(C(=O)O)n[nH]1; 302.4
- CS(=O)(=O)c1cc(C([O])=O)n[nH]1: CS(=O)(=O)c1cc(C(=O)[O-])n[nH]1; 376.6
- CS(=O)(=O)C1=CC(C(=O)O)=N[N]1: CS(=O)(=O)c1cc(C(=O)O)n[n-]1; 460.0